## Reaction enthalpies from bond strengths (computed, isolated molecules, 298.15 K, bond dissociation enthalpies in kJ/mol, ±2 kJ/mol)

FCNc1cccc(C2CC2)c1 + F (hydrogen fluoride) → FCF + Nc1cccc(C2CC2)c1; broken C-N in FCNc1cccc(C2CC2)c1 336.9, F-H in F (hydrogen fluoride) 570.3; formed C-F in FCF 500.5, N-H in Nc1cccc(C2CC2)c1 379.4; ΔH 907.2 - 879.9 = 27.3 kJ/mol